Enthalpies of isomers, computed (gas phase, 298.15 K)

C9H13F2NO2S (±3 kJ/mol):

isomer: relative enthalpy (kJ/mol)
COC[C@@](C)(CC(F)F)c1csc(O)n1: 0.0
CO[C@@H]1C[C@@H](CO)[C@@](N)(C#CC(F)F)S1: 202.0

C4H10FNO (±1.4 kJ/mol):

CN(C)[C@@H](F)CO: 0.0
COC[C@@H](F)CN: 23.2
C[N+](C)([O-])CCF: 205.7

C19H29N3O2 (±1.4 kJ/mol):

C[C@@H]1CC[C@@]2(/C=N/OC(=O)c3ccn[nH]3)CCC[C@@H](C(C)(C)C)[C@@H]12: 0.0
C[C@@H]1CC[C@]2(/C=N/OC(=O)c3ccn[nH]3)CCC[C@@H](C(C)(C)C)[C@H]12: 12.8
C[C@@H]1CC[C@@]2(/C=N/OC(=O)c3ccn[nH]3)CCC[C@@H](C(C)(C)C)[C@H]12: 19.3
C[C@@H]1CC[C@@]2(/C=N/OC(=O)c3ccn[nH]3)CCC[C@H](C(C)(C)C)[C@H]12: 70.2

C18H31NO2 (±1.3 kJ/mol):

C=CC[C@@](C)(CC(C)C)[C@@H]1[C@H]2CCC[C@@H]2CC[C@H]1[N+](=O)[O-]: 0.0
C=CC[C@@](C)(CC(C)C)[C@@H]1[C@H]2CCC[C@H]2CC[C@H]1[N+](=O)[O-]: 3.1
C=CC[C@@](C)(CC(C)C)[C@H]1[C@@H]2CCC[C@@H]2CC[C@H]1[N+](=O)[O-]: 11.2
C=CC[C@@](C)(CC(C)C)[C@@H]1[C@H]2CCC[C@H]2CC[C@@H]1[N+](=O)[O-]: 14.9

C5H10BNO2 (±1.7 kJ/mol):

NC[C@@H]1[C@@H]2[C@H](B(O)O)[C@H]12: 0.0
CN(C)[C@@H]1C=C1B(O)O: 44.5

C13H8FNO2 (±3 kJ/mol):

O=C(C(=O)c1ccc(F)cc1)c1ccncc1: 0.0
Fc1ccc(-c2cc(-c3ccco3)no2)cc1: 127.5